Relaxed molecules: computed positions (Å); atoms in no particular order

atom x y z
H1 -3.078 -1.265 1.000
C2 -1.888 -0.207 -0.461
H3 4.045 0.448 0.288
H4 3.120 1.252 -0.983
C5 -0.653 -0.077 0.382
C6 3.174 0.364 -0.358
H7 -3.272 0.493 1.042
C8 -3.124 -0.365 0.390
H9 3.312 -0.491 -1.016
H10 -1.766 -1.054 -1.137
O11 0.670 0.103 -1.578
C12 0.680 0.084 -0.368
H13 -1.966 0.672 -1.104
H14 1.958 -0.665 1.127
F15 -4.228 -0.468 -0.443
O16 -0.664 -0.090 1.594
H17 1.765 1.054 1.152
C18 1.915 0.210 0.474

SMILES: CCC(=O)C(=O)CCF


atom x y z
H1 -0.938 -3.801 -2.585
H2 0.408 -1.761 -2.488
H3 1.564 -0.195 -1.334
C4 0.433 -2.447 -1.639
H5 1.310 -3.087 -1.753
C6 -0.812 1.142 1.134
C7 0.895 2.759 0.637
C8 -0.038 3.789 0.723
F9 -2.258 4.446 1.096
H10 -0.570 -3.890 0.182
H11 2.537 0.737 0.662
C12 -1.348 3.461 1.011
C13 0.586 -1.674 -0.346
O14 0.106 -2.071 0.710
C15 -0.816 -3.316 -1.618
H16 -1.104 0.113 1.298
H17 -1.695 -2.687 -1.443
H18 1.485 -0.322 1.605
H19 0.237 4.822 0.571
C20 1.532 0.322 0.730
H21 -2.792 1.949 1.450
N22 1.311 -0.535 -0.424
H23 1.927 2.998 0.416
O24 -0.729 -4.342 -0.656
C25 -1.757 2.155 1.219
C26 0.522 1.435 0.840

SMILES: O=C(CCO)NCc1ccc(F)cc1


atom x y z
H1 -2.352 -0.650 -2.475
C2 -1.342 -0.340 -2.249
C3 0.453 0.161 -0.705
C4 1.047 0.307 0.495
O5 1.180 0.273 2.852
H6 -1.552 -0.498 -0.155
C7 -0.907 -0.258 -0.983
C8 0.380 0.061 1.797
H9 1.062 0.380 -1.575
H10 -0.696 -0.096 -3.081
Br11 2.852 0.868 0.533
H12 0.641 0.085 3.630
O13 -0.768 -0.293 1.917

SMILES: C=C/C=C(/Br)C(=O)O


atom x y z
C1 -0.053 -1.396 0.152
F2 -0.302 1.437 4.014
C3 -0.502 -0.643 1.332
C4 0.559 -0.684 -0.999
H5 0.282 -2.421 0.279
H6 -0.392 1.252 -0.968
S7 1.743 -1.459 -1.974
H8 2.606 -0.099 -3.805
C9 0.317 0.589 -1.442
H10 1.052 1.889 -3.077
C11 -0.930 0.837 3.026
F12 -1.462 1.755 2.230
C13 -1.484 -1.034 0.594
C14 1.916 -0.083 -2.979
O15 -0.011 0.070 2.369
H16 -2.516 -1.049 0.306
F17 -1.921 0.106 3.521
C18 1.097 0.933 -2.578

SMILES: FC(F)(F)OC1=C[C@H]1c1cccs1